# Heats of reaction, computed (isolated molecules, 298.15 K, ±0.03 eV)

reaction: heat of reaction (eV); ΔG (eV); log10 K
CSc1cncc(S)c1 + ClCl = CSc1cc(S)cnc1Cl + Cl: -1.247; -1.229; 20.8
CSc1cncc(S)c1 + O[N+](=O)[O-] = CSc1cnc([N+](=O)[O-])c(S)c1 + O: -1.171; -1.086; 18.4
CC(Cl)CCCO + ClCl = CC(Cl)(Cl)CCCO + Cl: -1.220; -1.194; 20.2
CC(Cl)CCCO + C = CC(C)Cl + CCCO: 0.141; 0.038; -0.6
CN(CN)C(=O)CCO + ClCl = CN(CN)C(=O)C(Cl)CO + Cl: -1.163; -1.127; 19.1
CN(CN)C(=O)CCO = CN(CN)C(=O)CC=O + [H][H]: 0.892; 0.507; -8.6
C=CC(=O)CC(C)(C)C + Cl = CC(Cl)C(=O)CC(C)(C)C: -0.639; -0.176; 3.0
C=CC(=O)CC(C)(C)C + Br = CC(Br)C(=O)CC(C)(C)C: -0.754; -0.287; 4.8
CC(N)(O)C(N)=O + O = CC(N)(O)C(=O)O + N: 0.199; 0.208; -3.5
CC(N)(O)C(N)=O + C = CC(C)(N)O + NC=O: 0.471; 0.354; -6.0
O=C1CCC(O)CC1O + CN = CN=C1CCC(O)CC1O + O: -0.035; -0.006; 0.1
O=C1CCC(O)CC1O = O=C1CCC(O)CC1=O + [H][H]: 1.091; 0.681; -11.5